## Computed tautomeric equilibria (isolated molecules, 298.15 K, from a machine-learned potential, ±0.3 kcal/mol)

tautomer A: tautomer B; ΔH (A to B) (kcal/mol); ΔG (A to B) (kcal/mol); B at equilibrium (%)
CCCC=C(N)O: CCCCC(N)=O; -23.8; -24.1; >99
CCCCC(=N)O: CCCCC(N)=O; -11.7; -12.1; >99